**Calculated reaction thermochemistry (gas phase, 298.15 K, ±0.014 to 0.03 eV)**

reaction	type	ΔH (eV)	ΔG (eV)
Clc1cocn1 + O[N+](=O)[O-] = O=[N+]([O-])c1ocnc1Cl + O	nitration of the aromatic ring with nitric acid	-0.854	-0.802
Clc1cocn1 + ClCl = Clc1coc(Cl)n1 + Cl	chlorination of the aromatic ring	-1.094	-1.073
Clc1cocn1 + O[N+](=O)[O-] = O=[N+]([O-])c1nc(Cl)co1 + O	nitration of the aromatic ring with nitric acid	-0.771	-0.722
Clc1cocn1 + ClCl = Clc1ncoc1Cl + Cl	chlorination of the aromatic ring	-1.065	-1.048
CC#Cc1ccc[nH]1 + ClCl = ClCC#Cc1ccc[nH]1 + Cl	chlorination of a saturated carbon	-1.058	-1.024
CC#Cc1ccc[nH]1 + O[N+](=O)[O-] = CC#Cc1cc([N+](=O)[O-])c[nH]1 + O	nitration of the aromatic ring with nitric acid	-1.324	-1.267
CC#Cc1ccc[nH]1 + [H][H] = CC=Cc1ccc[nH]1	hydrogenation of the C#C bond to C=C	-1.713	-1.300
CC#Cc1ccc[nH]1 + ClCl = CC#Cc1[nH]ccc1Cl + Cl	chlorination of the aromatic ring	-1.184	-1.169
CC#Cc1ccc[nH]1 + C = C#CC + Cc1ccc[nH]1	exchange of groups with methane	0.348	0.324
CC#Cc1ccc[nH]1 + O[N+](=O)[O-] = CC#Cc1[nH]ccc1[N+](=O)[O-] + O	nitration of the aromatic ring with nitric acid	-1.269	-1.211
CC#Cc1ccc[nH]1 + ClCl = CC#Cc1cc(Cl)c[nH]1 + Cl	chlorination of the aromatic ring	-1.171	-1.155
Cc1cocc1S + O[N+](=O)[O-] = Cc1c(S)coc1[N+](=O)[O-] + O	nitration of the aromatic ring with nitric acid	-1.175	-1.108
Cc1cocc1S + ClCl = Cc1c(S)coc1Cl + Cl	chlorination of the aromatic ring	-1.182	-1.164
Cc1cocc1S + ClCl = Sc1cocc1CCl + Cl	chlorination of a saturated carbon	-1.248	-1.193
Cc1cocc1S + O[N+](=O)[O-] = Cc1coc([N+](=O)[O-])c1S + O	nitration of the aromatic ring with nitric acid	-1.251	-1.147
Cc1cocc1S + ClCl = Cc1coc(Cl)c1S + Cl	chlorination of the aromatic ring	-1.206	-1.175
CC(=O)CC(C)(O)O = CC(=O)C=C(C)O + O	loss of water	0.207	-0.298
CC(=O)CC(C)(O)O + C = CC(O)O + CCC(C)=O	exchange of groups with methane	0.413	0.265
CC(=O)CC(C)(O)O + ClCl = CC(=O)CC(O)(O)CCl + Cl	chlorination of a saturated carbon	-1.157	-1.129
CC(=O)CC(C)(O)O + ClCl = CC(O)(O)CC(=O)CCl + Cl	chlorination of a saturated carbon	-1.071	-1.048
CC(=O)CC(C)(O)O + NO = CC(CC(C)(O)O)=NO + O	oxime formation	-0.426	-0.339
CC(=O)CC(C)(O)O + [H][H] = CC(O)CC(C)(O)O	hydrogenation of the C=O bond	-0.601	-0.207
CC(=O)CC(C)(O)O + CN = CN=C(C)CC(C)(O)O + O	imine formation with methylamine	-0.038	0.008
CC(=O)CC(C)(O)O + CO = COC(C)(O)CC(C)(O)O	addition of methanol to the carbonyl group	-0.494	0.112
C=CC=CC(=O)P(C)C + [H][H] = C=CCCC(=O)P(C)C	hydrogenation of the C=C bond	-1.051	-0.707
C=CC=CC(=O)P(C)C + O = C=CC=CC(O)(O)P(C)C	hydration of the carbonyl group	-0.173	0.336
C=CC=CC(=O)P(C)C + C = C=CC + C=CC(=O)P(C)C	exchange of groups with methane	0.424	0.335
C=CC=CC(=O)P(C)C + Br = CP(C)C(=O)C=CCCBr	addition of hydrogen bromide to the C=C bond	-0.619	-0.154
C=CC=CC(=O)P(C)C + BrBr = CP(C)C(=O)C=CC(Br)CBr	addition of bromine to the C=C bond	-1.081	-0.604
C=CC=CC(=O)P(C)C + C#N = C=CC=CC(O)(C#N)P(C)C	addition of hydrogen cyanide to the carbonyl group	-0.517	-0.030
C=CC=CC(=O)P(C)C + O = C=CCC(O)C(=O)P(C)C	addition of water to the C=C bond	-0.314	0.178
C=CC=CC(=O)P(C)C + C=CC=C = C=CC1CC=CCC1C(=O)P(C)C	Diels-Alder reaction with 1,3-butadiene	-1.534	-0.899
N#CC1CCCN1 + O = NC(=O)C1CCCN1	addition of water to the C≡N bond	-0.913	-0.409
N#CC1CCCN1 + ClCl = N#CC1(Cl)CCCN1 + Cl	chlorination of a saturated carbon	-1.335	-1.310
N#CC1CCCN1 + C = C#N + CC1CCCN1	exchange of groups with methane	0.343	0.334
N#CC1CCCN1 + ClCl = N#CC1NCCC1Cl + Cl	chlorination of a saturated carbon	-1.209	-1.176
C=CCCC(C)Br + [H][H] = CCCCC(C)Br	hydrogenation of the C=C bond	-1.284	-0.928
C=CCCC(C)Br + Cl = CC(Cl)CCC(C)Br	addition of hydrogen chloride to the C=C bond	-0.793	-0.313
C=CCCC(C)Br + Br = CC(Br)CCC(C)Br	addition of hydrogen bromide to the C=C bond	-0.876	-0.371
C=CCCC(C)Br + Cl = CC(Br)CCCCCl	addition of hydrogen chloride to the C=C bond	-0.610	-0.171
C=CCCC(C)Br + N = C=CCCC(C)N + Br	exchange of bromine for amino	0.260	0.281
C=CCCC(C)Br + Br = CC(Br)CCCCBr	addition of hydrogen bromide to the C=C bond	-0.711	-0.235
C=CCCC(C)Br + Cl = C=CCCC(C)Cl + Br	exchange of bromine for chlorine	0.082	0.076
C=CCCC(C)Br = C=CCC=CC + Br	loss of hydrogen bromide	0.793	0.299
CC(=O)CC(=O)NCO + NO = CC(CC(=O)NCO)=NO + O	oxime formation	-0.500	-0.414
CC(=O)CC(=O)NCO = CC(=O)CC(=O)NC=O + [H][H]	loss of hydrogen from the alcohol	0.488	0.105
CC(=O)CC(=O)NCO + ClCl = CC(=O)CC(=O)NC(O)Cl + Cl	chlorination of a saturated carbon	-1.384	-1.339
CC(=O)CC(=O)NCO + C = CC=O + CCC(=O)NCO	exchange of groups with methane	0.433	0.328
CC(=O)CC(=O)NCO + [H][H] = CC(O)CC(=O)NCO	hydrogenation of the C=O bond	-0.688	-0.286
CC(=O)CC(=O)NCO + CO = COC(C)(O)CC(=O)NCO	addition of methanol to the carbonyl group	-0.489	0.105
CC(=O)CC(=O)NCO + O = CC(=O)CC(=O)O + NCO	hydrolysis of the C(=O)-N bond	0.363	0.284
CC(=O)CC(=O)NCO + C = CC(=O)NCO + CC(C)=O	exchange of groups with methane	0.123	-0.015
C=NC + [H][H] = CNC	hydrogenation of the C=N bond	-0.991	-0.621
C=NC + ClCl = C=NCCl + Cl	chlorination of a saturated carbon	-1.180	-1.172
NCN1CCC(C=O)C1 + C = C=O + CC1CCN(CN)C1	exchange of groups with methane	0.454	0.416
NCN1CCC(C=O)C1 + ClCl = NCN1CC(C=O)CC1Cl + Cl	chlorination of a saturated carbon	-1.559	-1.533
NCN1CCC(C=O)C1 + CO = COC(O)C1CCN(CN)C1	addition of methanol to the carbonyl group	-0.563	0.018
NCN1CCC(C=O)C1 + NO = NCN1CCC(C=NO)C1 + O	oxime formation	-0.567	-0.495
NCN1CCC(C=O)C1 + CN = CN=CC1CCN(CN)C1 + O	imine formation with methylamine	-0.220	-0.154
NCN1CCC(C=O)C1 + O = NCN1CCC(C(O)O)C1	hydration of the carbonyl group	-0.338	0.171
NCN1CCC(C=O)C1 + C#N = N#CC(O)C1CCN(CN)C1	addition of hydrogen cyanide to the carbonyl group	-0.736	-0.210
NCN1CCC(C=O)C1 + OO = NCN1CCC(C(=O)O)C1 + O	oxidation of the C(=O)-H group with hydrogen peroxide	-3.849	-3.748
C1CC2CNSC2CS1 + OO = O=S1CCC2CNSC2C1 + O	oxidation of the sulfur atom with hydrogen peroxide	-2.234	-2.173
C1CC2CNSC2CS1 + ClCl = ClC1CSCC2SNCC12 + Cl	chlorination of a saturated carbon	-1.360	-1.336
C1CC2CNSC2CS1 + ClCl = ClC12CCSCC1SNC2 + Cl	chlorination of a saturated carbon	-1.400	-1.368
C=CCC1CC=CCC1 + [H][H] = C=CCC1CCCCC1	hydrogenation of the C=C bond	-1.147	-0.747
C=CCC1CC=CCC1 + Cl = CC(Cl)CC1CC=CCC1	addition of hydrogen chloride to the C=C bond	-0.776	-0.295
C=CCC1CC=CCC1 + C=CC=C = C1=CCC(CC2CC=CCC2)CC1	Diels-Alder reaction with 1,3-butadiene	-1.690	-1.037
C=CCC1CC=CCC1 + Br = C=CCC1CCCC(Br)C1	addition of hydrogen bromide to the C=C bond	-0.797	-0.321
C=CCC1CC=CCC1 + ClCl = C=CCC1CC=CCC1Cl + Cl	chlorination of a saturated carbon	-1.394	-1.355
C=CCC1CC=CCC1 + C = C=CC + CC1CC=CCC1	exchange of groups with methane	0.109	0.030
C=CCC1CC=CCC1 + [H][H] = CCCC1CC=CCC1	hydrogenation of the C=C bond	-1.281	-0.906
C=CCC1CC=CCC1 + ClCl = C=CCC1CCC=CC1Cl + Cl	chlorination of a saturated carbon	-1.359	-1.318